## Reaction enthalpies from bond strengths (calculated, gas phase, 298.15 K, bond dissociation enthalpies in kJ/mol, ±2 kJ/mol)

CC(=O)NPCOc1ccccc1 + hydrogen fluoride (F) -> CC(=O)F + NPCOc1ccccc1; broken C-N in CC(=O)NPCOc1ccccc1 373.8, F-H in hydrogen fluoride (F) 570.3; formed C-F in CC(=O)F 509.2, N-H in NPCOc1ccccc1 405.0; ΔH 944.1 - 914.2 = 29.9 kJ/mol